# Enthalpies of homolysis, computed (gas phase, 298.15 K, some bonds left out, ±0.5 kcal/mol)

## NC(=O)CCN=O

bond	radicals formed	enthalpy of homolysis (kcal/mol)
C-N	[CH2]CC(N)=O + [N]=O	41.2
C-C	[CH2]C(N)=O + [CH2]N=O	58.1
C-H	NC(=O)C[CH]N=O + [H]	70.0
C-C	N[C]=O + [CH2]CN=O	87.2
C-H	NC(=O)[CH]CN=O + [H]	96.3
C-N	[NH2] + O=[C]CCN=O	100.0
N-H	[NH]C(=O)CCN=O + [H]	114.2

## NCC(CC(F)F)N=O

bond	radicals formed	enthalpy of homolysis (kcal/mol)
C-N	NC[CH]CC(F)F + [N]=O	39.6
C-C	[CH2]N + O=N[CH]CC(F)F	53.0
C-C	NC[CH]N=O + [CH2]C(F)F	60.8
C-H	NC[C](CC(F)F)N=O + [H]	67.9
C-C	[CH2]C(CN)N=O + F[CH]F	93.1
C-H	NCC([CH]C(F)F)N=O + [H]	100.9
N-H	[NH]CC(CC(F)F)N=O + [H]	101.3
C-H	NCC(C[C](F)F)N=O + [H]	101.4
C-F	NCC(C[CH]F)N=O + [F]	120.8